Enthalpies of homolysis of CC(=O)NC1CCN(OC(C)=O)C(=O)C1, calculated (isolated molecules, 298.15 K, ±3 kJ/mol):

bond,radicals formed,enthalpy of homolysis (kJ/mol)
N-H,CC(=O)[N]C1CCN(OC(C)=O)C(=O)C1 + [H],463
C-H,CC(=O)NC1[CH]CN(OC(C)=O)C(=O)C1 + [H],425
C-N,C[C]=O + CC(=O)ON1CCC([NH])CC1=O,416
C-H,[CH2]C(=O)ON1CCC(NC(C)=O)CC1=O + [H],415
C-N,CC([NH])=O + CC(=O)ON1CC[CH]CC1=O,414
C-H,[CH2]C(=O)NC1CCN(OC(C)=O)C(=O)C1 + [H],411
C-H,CC(=O)NC1[CH]C(=O)N(OC(C)=O)CC1 + [H],410
C-H,CC(=O)N[C]1CCN(OC(C)=O)C(=O)C1 + [H],409
C-C,CC(=O)NC1CCN(O[C]=O)C(=O)C1 + [CH3],406
C-H,CC(=O)NC1C[CH]N(OC(C)=O)C(=O)C1 + [H],390
C-C,[CH3] + CC(=O)ON1CCC(N[C]=O)CC1=O,374
C-O,CC(=O)NC1CCN([O])C(=O)C1 + C[C]=O,316
N-O,CC(=O)NC1CC[N]C(=O)C1 + CC([O])=O,262